A relaxed molecule, calculated positions (Å). Atoms in the order of the SMILES, hydrogens last

atom x y z
C1 1.21 1.03 2.63
C2 1.86 0.26 1.75
C3 1.35 -0.11 0.41
O4 2.02 -0.81 -0.32
C5 -0.01 0.42 -0.02
C6 -0.44 -0.10 -1.36
C7 -1.19 -1.39 -1.44
C8 -1.90 -0.08 -1.71
H9 0.24 1.45 2.41
H10 1.65 1.26 3.59
H11 2.84 -0.15 1.98
H12 0.04 1.51 -0.02
H13 -0.75 0.15 0.74
H14 0.26 0.09 -2.17
H15 -1.41 -1.89 -0.51
H16 -1.00 -2.04 -2.27
H17 -2.18 0.14 -2.73
H18 -2.59 0.28 -0.96

Bonds of each atom but hydrogen, with their lengths:
C1: C2 1.34, H9 1.08, H10 1.08
C2: C1 1.34, C3 1.48, H11 1.09
C3: C2 1.48, O4 1.21, C5 1.52
O4: C3 1.21
C5: C3 1.52, C6 1.50, H12 1.09, H13 1.09
C6: C5 1.50, C7 1.49, C8 1.50, H14 1.09
C7: C6 1.49, C8 1.51, H15 1.08, H16 1.07
C8: C6 1.50, C7 1.51, H17 1.08, H18 1.08

Double bonds: C1=C2, C3=O4

SMILES: C=CC(=O)CC1CC1